Proton affinities of COc1nccc([N+](=O)[O-])n1, computed (isolated molecules, 298.15 K, ±0.5 kcal/mol)

| ion formed | atom | proton affinity (kcal/mol) |
| --- | --- | --- |
| COc1nc([N+](=O)[O-])cc[nH+]1 | N | 207.1 |
| COc1nccc([N+](=O)[O-])[nH+]1 | N | 206.4 |
| C[OH+]c1nccc([N+](=O)[O-])n1 | O | 174.8 |